Relaxed molecules: computed positions (Å); atoms in the order of the SMILES, hydrogens last

atom x y z
C1 -1.978 1.930 -0.983
C2 -1.630 1.261 0.314
O3 -2.440 0.625 0.961
C4 -0.184 1.362 0.760
C5 0.586 0.205 0.172
N6 1.346 0.466 -0.892
C7 2.062 -0.527 -1.425
C8 2.046 -1.817 -0.914
C9 1.239 -2.096 0.178
C10 0.469 -1.077 0.739
N11 -0.329 -1.289 1.855
H12 -1.910 3.011 -0.853
H13 -1.244 1.655 -1.742
H14 -2.981 1.656 -1.294
H15 -0.152 1.324 1.849
H16 0.269 2.282 0.400
H17 2.668 -0.274 -2.282
H18 2.649 -2.591 -1.367
H19 1.194 -3.095 0.594
H20 -1.186 -0.752 1.870
H21 -0.493 -2.262 2.058

Bonds of each atom but hydrogen, with their lengths:
C1: C2 1.500, H12 1.091, H13 1.091, H14 1.085
C2: C1 1.500, O3 1.216, C4 1.517
O3: C2 1.216
C4: C2 1.517, C5 1.509, H15 1.090, H16 1.087
C5: C4 1.509, N6 1.333, C10 1.407
N6: C5 1.333, C7 1.335
C7: N6 1.335, C8 1.388, H17 1.080
C8: C7 1.388, C9 1.386, H18 1.081
C9: C8 1.386, C10 1.395, H19 1.083
C10: C5 1.407, C9 1.395, N11 1.388
N11: C10 1.388, H20 1.011, H21 1.007

Double bond: C2=O3
Aromatic bonds: C5:N6, C5:C10, N6:C7, C7:C8, C8:C9, C9:C10

SMILES: CC(=O)Cc1ncccc1N

---

atom x y z
C1 0.388 -4.052 1.607
C2 0.923 -2.842 1.765
C3 1.406 -1.975 0.646
C4 0.627 -0.663 0.570
C5 1.171 0.260 -0.499
O6 1.022 -0.370 -1.753
C7 0.500 1.618 -0.499
O8 1.008 2.335 -1.575
O9 -0.917 1.418 -0.633
C10 -1.646 2.544 -0.598
C11 -3.109 2.257 -0.713
O12 -1.154 3.645 -0.504
H13 0.047 -4.632 2.453
H14 0.283 -4.492 0.624
H15 1.009 -2.430 2.766
H16 1.320 -2.503 -0.303
H17 2.466 -1.745 0.794
H18 0.675 -0.148 1.533
H19 -0.423 -0.868 0.359
H20 2.233 0.459 -0.300
H21 1.242 0.280 -2.426
H22 0.665 2.144 0.444
H23 0.649 3.227 -1.505
H24 -3.312 1.856 -1.704
H25 -3.401 1.505 0.014
H26 -3.669 3.173 -0.564

Bonds of each atom but hydrogen, with their lengths:
C1: C2 1.332, H13 1.081, H14 1.082
C2: C1 1.332, C3 1.496, H15 1.086
C3: C2 1.496, C4 1.528, H16 1.089, H17 1.095
C4: C3 1.528, C5 1.513, H18 1.093, H19 1.090
C5: C4 1.513, O6 1.411, C7 1.515, H20 1.099
O6: C5 1.411, H21 0.961
C7: C5 1.515, O8 1.389, O9 1.437, H22 1.092
O8: C7 1.389, H23 0.964
O9: C7 1.437, C10 1.342
C10: O9 1.342, C11 1.495, O12 1.210
C11: C10 1.495, H24 1.088, H25 1.086, H26 1.084
O12: C10 1.210

Double bonds: C1=C2, C10=O12

SMILES: C=CCC[C@@H](O)[C@@H](O)OC(C)=O